Computed electron affinities of radicals (isolated molecules, 298.15 K, from a machine-learned potential, ±1.9 kJ/mol)

| radical | anion | electron affinity (kJ/mol) |
| --- | --- | --- |
| [NH]CC1COC(O)C1 | [NH-]CC1COC(O)C1 | 98.6 |
| NCC1COC([O])C1 | NCC1COC([O-])C1 | 230.4 |
| [NH]CC1COC(S)C1 | [NH-]CC1COC(S)C1 | 106.3 |
| NCC1COC([S])C1 | NCC1COC([S-])C1 | 216.4 |